Computed electron affinities of radicals (gas phase, 298.15 K, from a machine-learned potential, ±0.5 kcal/mol)

radical              anion                 electron affinity (kcal/mol)
[O]C(=C=O)CC1CCC1    O=C=C([O-])CC1CCC1    29.3
[O]C(=C=O)Cc1ccncc1  O=C=C([O-])Cc1ccncc1  38.3
O=C=C(Cl)[CH]C(=O)O  O=C=C(Cl)[CH-]C(=O)O  54.9
[O]C(=O)CC(Cl)=C=O   O=C=C(Cl)CC(=O)[O-]   87.7